**Calculated effects of one substituent (gas phase, 298.15 K, ±2 kJ/mol)**

Bond dissociation enthalpy

substituent: molecule, product, bond dissociation enthalpy (kJ/mol)
- carboxy: NC(CS)C(=O)O, N[C](CS)C(=O)O + [H], 335
- nitro: NC(CS)[N+](=O)[O-], N[C](CS)[N+](=O)[O-] + [H], 350
- aminomethyl: NCC(N)CS, NC[C](N)CS + [H], 370
- fluoromethyl: NC(CF)CS, N[C](CF)CS + [H], 373
- cyanomethyl: N#CCC(N)CS, N#CC[C](N)CS + [H], 377
- allyl: C=CCC(N)CS, C=CC[C](N)CS + [H], 378
- 2-oxopropyl: CC(=O)CC(N)CS, CC(=O)C[C](N)CS + [H], 379
- carboxymethyl: NC(CS)CC(=O)O, N[C](CS)CC(=O)O + [H], 380

Deprotonation enthalpy

substituent: molecule, product, deprotonation enthalpy (kJ/mol)
- acetamido: C=Cc1cccc(NC(=O)CNC(C)=O)c1, C=Cc1cccc([N-]C(=O)CNC(C)=O)c1, 1414
- mercapto: C=Cc1cccc(NC(=O)CS)c1, C=Cc1cccc([N-]C(=O)CS)c1, 1427
- acetyl: C=Cc1cccc(NC(=O)CC(C)=O)c1, C=Cc1cccc([N-]C(=O)CC(C)=O)c1, 1427
- fluoro: C=Cc1cccc(NC(=O)CF)c1, C=Cc1cccc([N-]C(=O)CF)c1, 1440
- ethynyl: C#CCC(=O)Nc1cccc(C=C)c1, C#CCC(=O)[N-]c1cccc(C=C)c1, 1444
- aminomethyl: C=Cc1cccc(NC(=O)CCN)c1, C=Cc1cccc([N-]C(=O)CCN)c1, 1447
- isopropyl: C=Cc1cccc(NC(=O)CC(C)C)c1, C=Cc1cccc([N-]C(=O)CC(C)C)c1, 1447
- methyl: C=Cc1cccc(NC(=O)CC)c1, C=Cc1cccc([N-]C(=O)CC)c1, 1452

substituent: molecule, product, deprotonation enthalpy (kJ/mol)
- formyl: O=CCS(=O)(=O)NCO, O=C[CH-]S(=O)(=O)NCO, 1383
- cyano: N#CCS(=O)(=O)NCO, N#C[CH-]S(=O)(=O)NCO, 1393
- vinyl: C=CCS(=O)(=O)NCO, C=C[CH-]S(=O)(=O)NCO, 1459
- aminomethyl: NCCS(=O)(=O)NCO, NC[CH-]S(=O)(=O)NCO, 1492
- cyclopropyl: O=S(=O)(CC1CC1)NCO, O=S(=O)([CH-]C1CC1)NCO, 1508
- benzyl: O=S(=O)(CCc1ccccc1)NCO, O=S(=O)([CH-]Cc1ccccc1)NCO, 1509
- fluoro: O=S(=O)(CF)NCO, O=S(=O)([CH-]F)NCO, 1510
- dimethylamino: CN(C)CS(=O)(=O)NCO, CN(C)[CH-]S(=O)(=O)NCO, 1521